**Effects of one substituent, computed (isolated molecules, 298.15 K, machine-learned potential, ±2 kJ/mol)**

Bond dissociation enthalpy

substituent: molecule; product; bond dissociation enthalpy (kJ/mol)
- acetyl: CC(=O)COC(=O)c1cccc(C)c1; CC(=O)COC(=O)c1c[c]cc(C)c1 + [H]; 472
- methoxycarbonyl: COC(=O)COC(=O)c1cccc(C)c1; COC(=O)COC(=O)c1c[c]cc(C)c1 + [H]; 472
- acetoxy: CC(=O)OCOC(=O)c1cccc(C)c1; CC(=O)OCOC(=O)c1c[c]cc(C)c1 + [H]; 472
- hydroxymethyl: Cc1cccc(C(=O)OCCO)c1; Cc1c[c]cc(C(=O)OCCO)c1 + [H]; 472
- ethynyl: C#CCOC(=O)c1cccc(C)c1; C#CCOC(=O)c1c[c]cc(C)c1 + [H]; 472
- aminomethyl: Cc1cccc(C(=O)OCCN)c1; Cc1c[c]cc(C(=O)OCCN)c1 + [H]; 472
- cyano: Cc1cccc(C(=O)OCC#N)c1; Cc1c[c]cc(C(=O)OCC#N)c1 + [H]; 473
- isopropyl: Cc1cccc(C(=O)OCC(C)C)c1; Cc1c[c]cc(C(=O)OCC(C)C)c1 + [H]; 472
- methylthio: CSCOC(=O)c1cccc(C)c1; CSCOC(=O)c1c[c]cc(C)c1 + [H]; 472
- trifluoromethyl: Cc1cccc(C(=O)OCC(F)(F)F)c1; Cc1c[c]cc(C(=O)OCC(F)(F)F)c1 + [H]; 473
- fluoro: Cc1cccc(C(=O)OCF)c1; Cc1c[c]cc(C(=O)OCF)c1 + [H]; 473
- carboxy: Cc1cccc(C(=O)OCC(=O)O)c1; Cc1c[c]cc(C(=O)OCC(=O)O)c1 + [H]; 472
- dimethylamino: Cc1cccc(C(=O)OCN(C)C)c1; Cc1c[c]cc(C(=O)OCN(C)C)c1 + [H]; 472
- methylsulfonyl: Cc1cccc(C(=O)OCS(C)(=O)=O)c1; Cc1c[c]cc(C(=O)OCS(C)(=O)=O)c1 + [H]; 473
- H: COC(=O)c1cccc(C)c1; COC(=O)c1c[c]cc(C)c1 + [H]; 472
- bromo: Cc1cccc(C(=O)OCBr)c1; Cc1c[c]cc(C(=O)OCBr)c1 + [H]; 473
- phenyl: Cc1cccc(C(=O)OCc2ccccc2)c1; Cc1c[c]cc(C(=O)OCc2ccccc2)c1 + [H]; 472
- nitro: Cc1cccc(C(=O)OC[N+](=O)[O-])c1; Cc1c[c]cc(C(=O)OC[N+](=O)[O-])c1 + [H]; 473
- hydroxy: Cc1cccc(C(=O)OCO)c1; Cc1c[c]cc(C(=O)OCO)c1 + [H]; 472
- formyl: Cc1cccc(C(=O)OCC=O)c1; Cc1c[c]cc(C(=O)OCC=O)c1 + [H]; 473

- hydroxy: COc1cccnc1O; COc1cc[c]nc1O + [H]; 459
- aminomethyl: COc1cccnc1CN; COc1cc[c]nc1CN + [H]; 454
- phenyl: COc1cccnc1-c1ccccc1; COc1cc[c]nc1-c1ccccc1 + [H]; 452
- bromo: COc1cccnc1Br; COc1cc[c]nc1Br + [H]; 458
- tert-butyl: COc1cccnc1C(C)(C)C; COc1cc[c]nc1C(C)(C)C + [H]; 451
- methoxycarbonyl: COC(=O)c1ncccc1OC; COC(=O)c1n[c]ccc1OC + [H]; 455
- carboxy: COc1cccnc1C(=O)O; COc1cc[c]nc1C(=O)O + [H]; 460
- vinyl: C=Cc1ncccc1OC; C=Cc1n[c]ccc1OC + [H]; 452
- ethynyl: C#Cc1ncccc1OC; C#Cc1n[c]ccc1OC + [H]; 454
- amino: COc1cccnc1N; COc1cc[c]nc1N + [H]; 455
- ethyl: CCc1ncccc1OC; CCc1n[c]ccc1OC + [H]; 453
- cyclopropyl: COc1cccnc1C1CC1; COc1cc[c]nc1C1CC1 + [H]; 453
- isopropyl: COc1cccnc1C(C)C; COc1cc[c]nc1C(C)C + [H]; 452
- methyl: COc1cccnc1C; COc1cc[c]nc1C + [H]; 454
- cyano: COc1cccnc1C#N; COc1cc[c]nc1C#N + [H]; 457
- H: COc1cccnc1 (3-methoxypyridine); COc1cc[c]nc1 + [H]; 452
- methoxy: COc1cccnc1OC; COc1cc[c]nc1OC + [H]; 457
- acetoxy: COc1cccnc1OC(C)=O; COc1cc[c]nc1OC(C)=O + [H]; 459
- carbamoyl: COc1cccnc1C(N)=O; COc1cc[c]nc1C(N)=O + [H]; 455
- trifluoromethyl: COc1cccnc1C(F)(F)F; COc1cc[c]nc1C(F)(F)F + [H]; 458

Proton affinity

substituent: molecule; product; proton affinity (kJ/mol)
- chloro: CC(C)(C)c1cccc(Cl)n1; CC(C)(C)c1cccc(Cl)[nH+]1; 931
- acetoxy: CC(=O)Oc1cccc(C(C)(C)C)n1; CC(=O)Oc1cccc(C(C)(C)C)[nH+]1; 965
- ethyl: CCc1cccc(C(C)(C)C)n1; CCc1cccc(C(C)(C)C)[nH+]1; 977
- trifluoromethyl: CC(C)(C)c1cccc(C(F)(F)F)n1; CC(C)(C)c1cccc(C(F)(F)F)[nH+]1; 922
- benzyl: CC(C)(C)c1cccc(Cc2ccccc2)n1; CC(C)(C)c1cccc(Cc2ccccc2)[nH+]1; 996
- cyclopropyl: CC(C)(C)c1cccc(C2CC2)n1; CC(C)(C)c1cccc(C2CC2)[nH+]1; 986
- vinyl: C=Cc1cccc(C(C)(C)C)n1; C=Cc1cccc(C(C)(C)C)[nH+]1; 968
- mercapto: CC(C)(C)c1cccc(S)n1; CC(C)(C)c1cccc(S)[nH+]1; 947
- methoxy: COc1cccc(C(C)(C)C)n1; COc1cccc(C(C)(C)C)[nH+]1; 958
- dimethylamino: CN(C)c1cccc(C(C)(C)C)n1; CN(C)c1cccc(C(C)(C)C)[nH+]1; 997
- phenyl: CC(C)(C)c1cccc(-c2ccccc2)n1; CC(C)(C)c1cccc(-c2ccccc2)[nH+]1; 980
- isopropyl: CC(C)c1cccc(C(C)(C)C)n1; CC(C)c1cccc(C(C)(C)C)[nH+]1; 979
- amino: CC(C)(C)c1cccc(N)n1; CC(C)(C)c1cccc(N)[nH+]1; 970
- hydroxymethyl: CC(C)(C)c1cccc(CO)n1; CC(C)(C)c1cccc(CO)[nH+]1; 976
- hydroxy: CC(C)(C)c1cccc(O)n1; CC(C)(C)c1cccc(O)[nH+]1; 940
- bromo: CC(C)(C)c1cccc(Br)n1; CC(C)(C)c1cccc(Br)[nH+]1; 934
- acetamido: CC(=O)Nc1cccc(C(C)(C)C)n1; CC(=O)Nc1cccc(C(C)(C)C)[nH+]1; 984
- carboxy: CC(C)(C)c1cccc(C(=O)O)n1; CC(C)(C)c1cccc(C(=O)O)[nH+]1; 945
- tert-butyl: CC(C)(C)c1cccc(C(C)(C)C)n1; CC(C)(C)c1cccc(C(C)(C)C)[nH+]1; 983
- methylsulfonyl: CC(C)(C)c1cccc(S(C)(=O)=O)n1; CC(C)(C)c1cccc(S(C)(=O)=O)[nH+]1; 930